**Geometry, computed (isolated molecules, Å, at the energy minimum)**

COC(=O)c1coc(N)n1, C5H6N2O3:

16
COC(=O)c1coc(N)n1
C -0.6433 -3.0835 -0.8899
H -0.3853 2.0981 -1.7518
O 0.2863 2.5773 0.1768
C -0.4265 -0.7760 -0.9840
C 0.5549 1.7847 1.2418
N 0.9217 2.4258 2.3910
O -0.7877 -0.7880 -2.1369
C -0.0703 0.4569 -0.2660
H 1.4120 3.2923 2.2501
C -0.1163 1.6979 -0.7945
N 0.3713 0.5219 1.0559
H 0.0099 -3.2382 -1.7446
H -0.5044 -3.8648 -0.1524
H -1.6745 -3.0540 -1.2317
O -0.3057 -1.8636 -0.2218
H 1.3579 1.8131 3.0580

Rotational constants (GHz): 3.680, 0.781, 0.647

C#C[C@]1(Cl)CC[C@]2(/C=C/C(F)F)CSC[C@@H](C#N)[C@@H]21, C14H14ClF2NS:

33
C#C[C@]1(Cl)CC[C@]2(/C=C/C(F)F)CSC[C@@H](C#N)[C@@H]21
H -1.8972 -2.6992 -0.8221
C -1.1176 2.1381 1.4070
H -1.9282 2.1495 -0.5834
C -0.9885 1.8712 -0.0961
N 0.8750 3.4206 -1.1055
F 4.7544 -1.1493 -1.1137
C -3.4815 -0.7268 1.5133
H -0.4319 -2.3034 1.0495
H -1.9867 1.6165 1.8012
C 3.7961 -0.2304 -1.4240
F 3.8313 -0.0861 -2.7768
H -1.2443 3.2049 1.5800
C -2.7667 -0.6053 0.5505
H -4.1134 -0.8227 2.3620
C -1.9072 -0.5217 -0.6257
H 0.7569 -2.4933 -0.2189
C 2.4598 -0.7212 -0.9992
H -0.6913 -0.5053 2.2623
H 2.1405 -1.6463 -1.4630
H 4.0736 0.7194 -0.9704
C 0.3412 -0.3971 0.3572
H -0.8319 -1.8199 -1.9289
H 2.1200 0.8884 0.2748
C 0.0507 2.7430 -0.6600
C -1.2151 -1.8574 -0.9093
H -0.2899 0.4454 -1.5062
Cl -2.9274 -0.0039 -2.0135
C 0.2442 -0.1115 1.8675
C -0.0751 -1.8778 0.1116
C -0.6924 0.4133 -0.4917
H 1.0639 -0.6184 2.3779
C 1.7258 -0.0440 -0.1197
S 0.3531 1.6310 2.3135

Rotational constants (GHz): 0.419, 0.227, 0.203

C#C[C@]1(Cl)CC[C@]2(/C=C\C(F)F)CSC[C@@H](C#N)[C@@H]21, C14H14ClF2NS:

33
C#C[C@]1(Cl)CC[C@]2(/C=C\C(F)F)CSC[C@@H](C#N)[C@@H]21
H -0.5975 -0.5471 -2.6685
C -0.9743 -0.2453 -1.6902
N -0.8780 -3.0655 2.0252
H 3.8141 -1.9356 0.8691
C -0.3046 1.6321 0.8270
H -1.4012 0.7503 -1.7910
F 2.7885 -0.2505 1.0375
Cl -0.2519 2.1463 2.5554
H -3.1174 0.3163 0.1717
H 1.8146 1.8744 0.8021
C -2.3714 2.8990 -0.2777
C -1.5285 -0.6344 1.2778
C -0.2778 0.0920 0.7551
H 0.7446 1.4306 -1.9821
H -3.5040 -1.3118 0.7368
H 2.1359 0.6989 -1.2124
C 1.1036 0.9922 -1.0506
S -2.2932 -1.4040 -1.2791
F 4.0416 -0.7269 -0.6868
H 0.9797 3.0381 -0.2323
C 3.2102 -1.2778 0.2475
C -2.7202 -0.6849 0.3160
C 0.1995 -0.2278 -0.6893
H -3.1872 3.4170 -0.7193
C -1.1641 -1.9965 1.6892
C 2.0842 -2.0069 -0.4057
C 0.8705 -1.5808 -0.7702
H -1.8423 -0.1113 2.1867
H 2.3159 -3.0469 -0.5962
H 0.2336 -2.3507 -1.1926
H 0.5420 -0.1787 1.4197
C -1.4596 2.2925 0.2261
C 0.9947 2.0038 0.1011

Rotational constants (GHz): 0.389, 0.308, 0.247

O[C@H](c1cccc2n[nH]nc12)[C@H]1CO[C@H]2NCC[C@H]12, C13H16N4O2:

35
O[C@H](c1cccc2n[nH]nc12)[C@H]1CO[C@H]2NCC[C@H]12
H 0.5933 1.4051 1.4314
N -0.6880 -2.9894 -1.5121
N 0.1999 -2.0703 -1.1833
H 2.2458 2.9591 0.8597
N -1.3554 -3.5931 -0.5500
O 1.3870 3.0255 -1.0342
C -1.8887 1.7921 -1.8467
C 0.0246 2.6999 -0.8838
C -0.4722 -2.4560 2.8235
C 0.0275 1.2162 -0.6325
C 0.1144 -2.0571 0.1647
C 2.0268 2.2880 0.0265
H -0.8464 -3.2287 -2.4763
H -2.8792 2.2259 -1.7110
C -1.4613 0.9339 -0.6239
H -1.2652 3.7667 -2.0548
C -1.1629 -3.2190 1.9200
H 2.5214 -0.0589 1.4702
H 1.0127 -0.9292 3.1887
H 0.4587 0.7813 -1.5397
C 0.8165 -1.2624 1.1051
C -0.8535 -3.0084 0.5585
H -0.6623 -2.5800 3.8802
C 1.7876 -0.1916 0.6722
H -0.3557 3.2327 0.0077
N -0.8463 2.8502 -2.0153
H -1.9171 1.1746 -2.7450
H 2.9552 1.8856 -0.3709
H 1.9381 -0.9158 -1.1310
C 1.0592 1.1439 0.4771
H -1.9006 -3.9465 2.2224
H -1.9219 1.3029 0.2946
H -1.7342 -0.1113 -0.7494
O 2.5401 -0.5704 -0.4625
C 0.5021 -1.4957 2.4200

Rotational constants (GHz): 0.657, 0.292, 0.253

O[C@H](c1cccc2n[nH]nc12)[C@H]1CO[C@H]2NCC[C@@H]12, C13H16N4O2:

35
O[C@H](c1cccc2n[nH]nc12)[C@H]1CO[C@H]2NCC[C@@H]12
C 1.3998 -0.7472 -1.5755
H 1.9187 0.3222 4.7088
C 0.5192 -0.4497 -0.3591
H -2.3814 1.6861 0.1838
C -0.8397 1.0267 3.6378
C 0.2760 1.0223 -0.0496
H 1.9463 1.4060 0.8614
H -1.3128 -1.5261 0.2004
H 0.9943 -0.9022 0.5173
C -0.5830 1.1707 1.1789
H -3.7668 1.8243 2.2035
C -1.9160 1.4889 1.1411
H 0.5527 -0.7679 -4.8335
H -2.8212 1.4112 4.4572
O 1.4991 1.7315 0.0723
C -2.2139 1.3461 3.5674
H 1.6818 -2.9645 -1.5590
C -0.0489 0.9390 2.4713
H 0.5151 0.9449 -2.6989
C -2.7223 1.5713 2.3161
H 0.4632 -3.0309 -3.7029
H 2.0340 0.3416 -3.3320
H -0.2494 1.4896 -0.8830
C 1.0965 0.0420 -2.8692
H -1.3915 -0.6810 -1.3560
N 1.2145 0.6270 2.8315
C 0.3700 -0.9512 -3.7766
N -0.0569 0.7643 4.7053
H -0.7118 -0.9175 -3.6036
N 1.1155 0.5447 4.1459
C 1.0101 -2.1934 -1.9311
H 2.4524 -0.6690 -1.3202
N 0.9632 -2.2209 -3.3631
C -0.7365 -1.2468 -0.6800
O -0.2702 -2.4322 -1.3066

Rotational constants (GHz): 0.870, 0.219, 0.209